## Conformers, computed (gas phase, atoms numbered as in the SMILES, hydrogens last, from a machine-learned potential, ±0.1 kcal/mol)

### C=CC/C=C/C(=O)CC(C)(C)C

conformer	shape	ΔE (kcal/mol)
1	C1-C2-C3-C4 12°; C2-C3-C4-C5 -116°; C4-C5-C6-O7 -179°; C5-C6-C8-C9 -102°; C6-C8-C9-C10 60°	0.00
2	C1-C2-C3-C4 -116°; C2-C3-C4-C5 -113°; C4-C5-C6-O7 178°; C5-C6-C8-C9 -99°; C6-C8-C9-C10 -63°	0.02
3	C1-C2-C3-C4 116°; C2-C3-C4-C5 -10°; C4-C5-C6-O7 -3°; C5-C6-C8-C9 179°; C6-C8-C9-C10 61°	0.06
4	C1-C2-C3-C4 -117°; C2-C3-C4-C5 -117°; C4-C5-C6-O7 180°; C5-C6-C8-C9 180°; C6-C8-C9-C10 62°	0.13
5	C1-C2-C3-C4 117°; C2-C3-C4-C5 120°; C4-C5-C6-O7 179°; C5-C6-C8-C9 -101°; C6-C8-C9-C10 61°	0.15

### C=CC/C=C\C(=O)CC(C)(C)C

conformer	shape	ΔE (kcal/mol)
1	C1-C2-C3-C4 -112°; C2-C3-C4-C5 -90°; C4-C5-C6-O7 18°; C5-C6-C8-C9 -96°; C6-C8-C9-C10 -64°	0.00
2	C1-C2-C3-C4 -113°; C2-C3-C4-C5 -92°; C4-C5-C6-O7 19°; C5-C6-C8-C9 91°; C6-C8-C9-C10 60°	0.08
3	C1-C2-C3-C4 13°; C2-C3-C4-C5 -119°; C4-C5-C6-O7 -27°; C5-C6-C8-C9 -95°; C6-C8-C9-C10 178°	0.57
4	C1-C2-C3-C4 -13°; C2-C3-C4-C5 123°; C4-C5-C6-O7 11°; C5-C6-C8-C9 179°; C6-C8-C9-C10 -62°	0.71
5	C1-C2-C3-C4 115°; C2-C3-C4-C5 126°; C4-C5-C6-O7 17°; C5-C6-C8-C9 -98°; C6-C8-C9-C10 57°	0.72